Reaction enthalpies from bond strengths, computed (isolated molecules, 298.15 K, bond dissociation enthalpies in kJ/mol, ±2 kJ/mol)

NC(=O)c1ccncc1C(=O)O + chlorine, ClCl -> hydrogen chloride, Cl + NC(=O)c1cc(Cl)ncc1C(=O)O: ΔH -125.6 kJ/mol
  broken: H-C in NC(=O)c1ccncc1C(=O)O 453.4, Cl-Cl in chlorine, ClCl 242.0
  formed: H-Cl in hydrogen chloride, Cl 431.1, C-Cl in NC(=O)c1cc(Cl)ncc1C(=O)O 389.9